## Bond strengths, computed (isolated molecules, 298.15 K, machine-learned potential, ±0.5 kcal/mol)

### C=CCC(=S)c1ccc(F)cc1

bond  radicals formed                 bond dissociation enthalpy (kcal/mol)
C-C   [CH2]C=C + Fc1ccc([C]=S)cc1     67.5
C-H   C=C[CH]C(=S)c1ccc(F)cc1 + [H]   73.9
C-C   [CH]=C + [CH2]C(=S)c1ccc(F)cc1  83.0
C-C   C=CC[C]=S + Fc1cc[c]cc1         99.7
C-H   C=[C]CC(=S)c1ccc(F)cc1 + [H]    107.4
C-H   [CH]=CCC(=S)c1ccc(F)cc1 + [H]   110.9
C-H   C=CCC(=S)c1[c]cc(F)cc1 + [H]    111.3
C-H   C=CCC(=S)c1c[c]c(F)cc1 + [H]    115.3
C-F   C=CCC(=S)c1cc[c]cc1 + [F]       126.9

### O=Cc1ncn[nH]1

bond  radicals formed        bond dissociation enthalpy (kcal/mol)
C-H   O=[C]c1ncn[nH]1 + [H]  94.3
C-C   [CH]=O + [c]1ncn[nH]1  103.9
N-H   O=CC1=NC=N[N]1 + [H]   113.2
C-H   O=Cc1n[c]n[nH]1 + [H]  119.5

### CN1CCC(C2CC2)C1

bond  radicals formed            bond dissociation enthalpy (kcal/mol)
C-N   [CH3] + C1CC(C2CC2)C[N]1   77.3
C-H   CN1[CH]CC(C2CC2)C1 + [H]   90.7
C-H   CN1[CH]C(C2CC2)CC1 + [H]   91.0
C-H   [CH2]N1CCC(C2CC2)C1 + [H]  92.9
C-H   CN1CC[C](C2CC2)C1 + [H]    94.4
C-C   CN1C[CH]CC1 + [CH]1CC1     96.3
C-H   CN1C[CH]C(C2CC2)C1 + [H]   97.7
C-H   CN1CCC([C]2CC2)C1 + [H]    106.2
C-H   CN1CCC(C2[CH]C2)C1 + [H]   108.6

### CSC1CCCCC1Cc1ccccc1

bond  radicals formed                bond dissociation enthalpy (kcal/mol)
C-S   C[S] + [CH]1CCCCC1Cc1ccccc1    73.0
C-S   [CH3] + [S]C1CCCCC1Cc1ccccc1   73.1
C-C   CSC1[CH]CCCC1 + [CH2]c1ccccc1  77.3
C-H   CSC1CCCCC1[CH]c1ccccc1 + [H]   89.4
C-H   CS[C]1CCCCC1Cc1ccccc1 + [H]    93.1
C-H   [CH2]SC1CCCCC1Cc1ccccc1 + [H]  93.4
C-H   CSC1CCCC[C]1Cc1ccccc1 + [H]    95.7
C-H   CSC1[CH]CCCC1Cc1ccccc1 + [H]   98.0
C-H   CSC1CC[CH]CC1Cc1ccccc1 + [H]   98.8
C-H   CSC1CCC[CH]C1Cc1ccccc1 + [H]   99.2
C-H   CSC1C[CH]CCC1Cc1ccccc1 + [H]   99.3
C-C   [CH2]C1CCCCC1SC + [c]1ccccc1   104.1
C-H   CSC1CCCCC1Cc1[c]cccc1 + [H]    112.2
C-H   CSC1CCCCC1Cc1c[c]ccc1 + [H]    112.3
C-H   CSC1CCCCC1Cc1cc[c]cc1 + [H]    112.8

### NS(=O)(=O)c1nnns1

bond  radicals formed             bond dissociation enthalpy (kcal/mol)
C-S   N[S](=O)=O + [c]1nnns1      80.8
N-S   [NH2] + O=[S](=O)c1nnns1    81.9
N-H   [NH]S(=O)(=O)c1nnns1 + [H]  109.8

### C#CCC=CC=CC

bond  radicals formed        bond dissociation enthalpy (kcal/mol)
C-H   C#C[CH]C=CC=CC + [H]   74.5
C-H   C#CCC=CC=C[CH2] + [H]  82.1
C-C   C#C[CH2] + [CH]=CC=CC  90.4
C-H   C#CCC=[C]C=CC + [H]    102.4
C-C   [CH]=CC=CCC#C + [CH3]  102.5
C-H   C#CCC=C[C]=CC + [H]    102.6
C-C   [C]#C + [CH2]C=CC=CC   104.8
C-H   C#CCC=CC=[C]C + [H]    108.9
C-H   C#CC[C]=CC=CC + [H]    110.3
C-C   [CH]=CCC#C + [CH]=CC   117.7
C-H   [C]#CCC=CC=CC + [H]    133.3